**Computed enthalpies of isomers (gas phase, 298.15 K)**

C16H19N3S (±0.013 eV):

isomer: enthalpy above the lowest of these (eV)
c1ccc2c(SCCN[C@H]3CN[C@H]4C[C@@H]34)nccc2c1: 0.000
c1ccc2c(SCCN[C@H]3CN[C@@H]4C[C@@H]43)nccc2c1: 0.044

C9H9ClFNO2 (±0.03 eV):

CC(=O)[C@H](c1ccncc1F)[C@H](O)Cl: 0.000
C#C[C@]1(F)[C@@H](O)CCCO[C@]1(Cl)C#N: 2.837

C10H8N2O5 (±0.03 eV):

O=C[C@H](/C=C/[N+](=O)[O-])c1ccc([N+](=O)[O-])cc1: 3.337
N#CCOC(=O)OCc1ccc([N+](=O)[O-])cc1: 0.000